Conformers, computed (isolated molecules, atoms numbered as in the SMILES, hydrogens last, machine-learned potential, ±0.1 kcal/mol):

C=C[C@H](OC(=O)CCF)Oc1ccccc1

conformer: shape | ΔE (kcal/mol)
1: C1-C2-C3-O4 -111°; C2-C3-O4-C5 107°; C3-O4-C5-O6 -1°; O4-C5-C7-C8 148°; C5-C7-C8-F9 -70° | 0.00
2: C1-C2-C3-O4 122°; C2-C3-O4-C5 91°; C3-O4-C5-O6 -4°; O4-C5-C7-C8 -145°; C5-C7-C8-F9 66° | 0.35
3: C1-C2-C3-O4 -113°; C2-C3-O4-C5 109°; C3-O4-C5-O6 -4°; O4-C5-C7-C8 -73°; C5-C7-C8-F9 -179° | 0.53
4: C1-C2-C3-O4 -131°; C2-C3-O4-C5 160°; C3-O4-C5-O6 -5°; O4-C5-C7-C8 146°; C5-C7-C8-F9 -69° | 1.48
5: C1-C2-C3-O4 -117°; C2-C3-O4-C5 162°; C3-O4-C5-O6 -4°; O4-C5-C7-C8 -178°; C5-C7-C8-F9 -180° | 1.96

COC(=O)CC(=S)c1ccc(N)cc1

1: C1-O2-C3-O4 -2°; O2-C3-C5-C6 -50°; C3-C5-C6-S7 121°; C5-C6-C8-C9 -10°; C10-C11-N12-H22 -159° | 0.00
2: C1-O2-C3-O4 1°; O2-C3-C5-C6 51°; C3-C5-C6-S7 -116°; C5-C6-C8-C9 -174°; C10-C11-N12-H22 23° | 0.02
3: C1-O2-C3-O4 -1°; O2-C3-C5-C6 -47°; C3-C5-C6-S7 120°; C5-C6-C8-C9 -8°; C10-C11-N12-H22 23° | 0.02
4: C1-O2-C3-O4 2°; O2-C3-C5-C6 -161°; C3-C5-C6-S7 -111°; C5-C6-C8-C9 3°; C10-C11-N12-H22 -159° | 0.71
5: C1-O2-C3-O4 -2°; O2-C3-C5-C6 -34°; C3-C5-C6-S7 -86°; C5-C6-C8-C9 168°; C10-C11-N12-H22 24° | 1.52

CN(C)[C@]1(C#N)C[C@H](S[C@@H]2CC[C@H](CCO)OC2)CN1

1: C1-N2-C4-C5 175°; C7-C8-S9-C10 72°; C8-S9-C10-C11 -164°; C12-C13-C14-C15 -167°; C13-C14-C15-O16 -48°; S9 on C10 equatorial; C14 on C13 axial | 0.00
2: C1-N2-C4-C5 68°; C7-C8-S9-C10 66°; C8-S9-C10-C11 45°; C12-C13-C14-C15 -174°; C13-C14-C15-O16 175°; S9 on C10 equatorial; C14 on C13 axial | 0.11
3: C1-N2-C4-C5 -65°; C7-C8-S9-C10 -73°; C8-S9-C10-C11 46°; C12-C13-C14-C15 -168°; C13-C14-C15-O16 -48°; S9 on C10 equatorial; C14 on C13 axial | 0.91
4: C1-N2-C4-C5 68°; C7-C8-S9-C10 -64°; C8-S9-C10-C11 -128°; C12-C13-C14-C15 73°; C13-C14-C15-O16 179°; S9 on C10 equatorial; C14 on C13 axial | 1.92
5: C1-N2-C4-C5 68°; C7-C8-S9-C10 87°; C8-S9-C10-C11 63°; C12-C13-C14-C15 68°; C13-C14-C15-O16 63°; S9 on C10 equatorial; C14 on C13 axial | 2.23